## Reaction energies, calculated (isolated molecules, 298.15 K, ±0.8 kcal/mol)

| reaction | reaction enthalpy (kcal/mol) | Gibbs energy of reaction (kcal/mol) | log10 K |
| --- | --- | --- | --- |
| CS(=O)(=O)c1ccc(O)c(-c2ccccc2)c1 + chlorine, ClCl = CS(=O)(=O)c1ccc(O)c(-c2ccccc2Cl)c1 + hydrogen chloride, Cl | -28.2 | -27.6 | 20.2 |
| CS(=O)(=O)c1ccc(O)c(-c2ccccc2)c1 + nitric acid, O[N+](=O)[O-] = CS(=O)(=O)c1cc(-c2ccccc2)c(O)c([N+](=O)[O-])c1 + water, O | -29.3 | -27.4 | 20.1 |
| CS(=O)(=O)c1ccc(O)c(-c2ccccc2)c1 + chlorine, ClCl = O=S(=O)(CCl)c1ccc(O)c(-c2ccccc2)c1 + hydrogen chloride, Cl | -23.5 | -22.7 | 16.6 |
| CS(=O)(=O)c1ccc(O)c(-c2ccccc2)c1 + nitric acid, O[N+](=O)[O-] = CS(=O)(=O)c1ccc(O)c(-c2ccc([N+](=O)[O-])cc2)c1 + water, O | -29.0 | -27.4 | 20.1 |
| CS(=O)(=O)c1ccc(O)c(-c2ccccc2)c1 + chlorine, ClCl = CS(=O)(=O)c1ccc(O)c(-c2cccc(Cl)c2)c1 + hydrogen chloride, Cl | -28.8 | -28.1 | 20.6 |
| C=CCC(C=C)NC=Cc1ccc(F)cc1 + hydrogen bromide, Br = C=CCC(NC=Cc1ccc(F)cc1)C(C)Br | -19.7 | -8.9 | 6.5 |
| C=CCC(C=C)NC=Cc1ccc(F)cc1 + 1,3-butadiene, C=CC=C = C=CCC(C=C)NC1CC=CCC1c1ccc(F)cc1 | -34.5 | -19.5 | 14.3 |
| C=CCC(C=C)NC=Cc1ccc(F)cc1 + methane, C = ethylene, C=C + C=CC(CC)NC=Cc1ccc(F)cc1 | 6.3 | 4.5 | -3.3 |
| C=CCC(C=C)NC=Cc1ccc(F)cc1 + chlorine, ClCl = C=CC(Cl)C(C=C)NC=Cc1ccc(F)cc1 + hydrogen chloride, Cl | -29.4 | -29.1 | 21.3 |
| C=CCC(C=C)NC=Cc1ccc(F)cc1 + bromine, BrBr = C=CCC(NC=Cc1ccc(F)cc1)C(Br)CBr | -30.9 | -19.0 | 14.0 |
| C=CCC(C=C)NC=Cc1ccc(F)cc1 + hydrogen chloride, Cl = C=CCC(C=C)NCC(Cl)c1ccc(F)cc1 | -7.5 | 2.9 | -2.1 |
| C=CCC(C=C)NC=Cc1ccc(F)cc1 + water, O = C=CC(CC(C)O)NC=Cc1ccc(F)cc1 | -13.1 | -1.7 | 1.2 |
| C=CCC(C=C)NC=Cc1ccc(F)cc1 + nitric acid, O[N+](=O)[O-] = C=CCC(C=C)NC=Cc1ccc(F)cc1[N+](=O)[O-] + water, O | -26.9 | -25.6 | 18.8 |
| Cc1cocc1S(C)(=O)=O + nitric acid, O[N+](=O)[O-] = Cc1c(S(C)(=O)=O)coc1[N+](=O)[O-] + water, O | -23.6 | -22.6 | 16.5 |
| Cc1cocc1S(C)(=O)=O + chlorine, ClCl = Cc1c(S(C)(=O)=O)coc1Cl + hydrogen chloride, Cl | -26.5 | -26.2 | 19.2 |
| Cc1cocc1S(C)(=O)=O + chlorine, ClCl = CS(=O)(=O)c1cocc1CCl + hydrogen chloride, Cl | -27.3 | -26.3 | 19.3 |
| Cc1cocc1S(C)(=O)=O + nitric acid, O[N+](=O)[O-] = Cc1coc([N+](=O)[O-])c1S(C)(=O)=O + water, O | -19.2 | -17.2 | 12.6 |
| Cc1cocc1S(C)(=O)=O + chlorine, ClCl = Cc1cocc1S(=O)(=O)CCl + hydrogen chloride, Cl | -23.2 | -22.6 | 16.5 |
| Cc1cocc1S(C)(=O)=O + chlorine, ClCl = Cc1coc(Cl)c1S(C)(=O)=O + hydrogen chloride, Cl | -24.4 | -23.6 | 17.3 |
| C=CCSc1nnco1 + 1,3-butadiene, C=CC=C = C1=CCC(CSc2nnco2)CC1 | -40.8 | -25.9 | 19.0 |
| C=CCSc1nnco1 + water, O = CC(O)CSc1nnco1 | -14.1 | -2.2 | 1.6 |
| C=CCSc1nnco1 + hydrogen peroxide, OO = C=CCS(=O)c1nnco1 + water, O | -42.7 | -41.6 | 30.5 |
| C=CCSc1nnco1 + water, O = OCCCSc1nnco1 | -9.6 | 1.3 | -1.0 |
| C=CCSc1nnco1 + hydrogen chloride, Cl = ClCCCSc1nnco1 | -16.0 | -5.1 | 3.8 |
| C=CCSc1nnco1 + chlorine, ClCl = C=CCSc1nnc(Cl)o1 + hydrogen chloride, Cl | -24.4 | -23.7 | 17.4 |
| C=CCSc1nnco1 + chlorine, ClCl = C=CC(Cl)Sc1nnco1 + hydrogen chloride, Cl | -25.7 | -25.2 | 18.5 |
| C=CCSc1nnco1 + hydrogen bromide, Br = CC(Br)CSc1nnco1 | -19.5 | -8.6 | 6.3 |